Reaction thermochemistry, calculated (isolated molecules, 298.15 K, machine-learned potential, ±0.7 kcal/mol)

reaction	type	heat of reaction (kcal/mol)	ΔG (kcal/mol)
O=C(O)CCc1cccc(Br)c1 + methylamine, CN -> CNC(=O)CCc1cccc(Br)c1 + water, O	condensation of the acid with methylamine	-7.3	-6.6
O=C(O)CCc1cccc(Br)c1 + nitric acid, O[N+](=O)[O-] -> O=C(O)CCc1ccc([N+](=O)[O-])c(Br)c1 + water, O	nitration of the aromatic ring with nitric acid	-23.7	-22.2
O=C(O)CCc1cccc(Br)c1 + methane, C -> CCCc1cccc(Br)c1 + formic acid, O=CO	exchange of groups with methane	9.8	7.2
O=C(O)CCc1cccc(Br)c1 + hydrogen chloride, Cl -> O=C(O)CCc1cccc(Cl)c1 + hydrogen bromide, Br	exchange of bromine for chlorine	1.1	1.0
O=C(O)CCc1cccc(Br)c1 + chlorine, ClCl -> O=C(O)CCc1cccc(Br)c1Cl + hydrogen chloride, Cl	chlorination of the aromatic ring	-27.9	-27.0
O=C(O)CCc1cccc(Br)c1 + methane, C -> propionic acid, CCC(=O)O + Cc1cccc(Br)c1	exchange of groups with methane	2.6	-1.0
O=C(O)CCc1cccc(Br)c1 + methanol, CO -> COC(=O)CCc1cccc(Br)c1 + water, O	esterification with methanol	-5.1	-3.7
O=C(O)CCc1cccc(Br)c1 -> CCc1cccc(Br)c1 + carbon dioxide, O=C=O	loss of carbon dioxide	-6.4	-17.7
CC(=O)OC1COC(C)C1 + water, O -> acetic acid, CC(=O)O + CC1CC(O)CO1	hydrolysis of the C(=O)-O bond	4.0	2.7
CC(=O)OC1COC(C)C1 + methane, C -> ethane, CC + CC1CC(OC=O)CO1	exchange of groups with methane	10.0	9.8
CC(=O)OC1COC(C)C1 + chlorine, ClCl -> CC(=O)OC1CC(C)OC1Cl + hydrogen chloride, Cl	chlorination of a saturated carbon	-33.9	-33.1
CC(=O)OC1COC(C)C1 + chlorine, ClCl -> CC(=O)OC1COC(CCl)C1 + hydrogen chloride, Cl	chlorination of a saturated carbon	-27.6	-26.9
Fc1ccc(C#CC[SiH3])cc1 + methane, C -> (4-fluorophenyl)acetylene, C#Cc1ccc(F)cc1 + CC[SiH3]	exchange of groups with methane	8.6	7.4
Fc1ccc(C#CC[SiH3])cc1 + chlorine, ClCl -> Fc1ccc(C#CC[SiH3])c(Cl)c1 + hydrogen chloride, Cl	chlorination of the aromatic ring	-28.1	-27.5
Fc1ccc(C#CC[SiH3])cc1 + chlorine, ClCl -> Fc1ccc(C#CC([SiH3])Cl)cc1 + hydrogen chloride, Cl	chlorination of a saturated carbon	-24.0	-23.3
Fc1ccc(C#CC[SiH3])cc1 + methane, C -> CC#Cc1ccc(F)cc1 + C[SiH3]	exchange of groups with methane	0.9	-0.9
Fc1ccc(C#CC[SiH3])cc1 + nitric acid, O[N+](=O)[O-] -> O=[N+]([O-])c1cc(C#CC[SiH3])ccc1F + water, O	nitration of the aromatic ring with nitric acid	-22.8	-21.4
Fc1ccc(C#CC[SiH3])cc1 + chlorine, ClCl -> Fc1ccc(C#CC[SiH3])cc1Cl + hydrogen chloride, Cl	chlorination of the aromatic ring	-26.4	-25.8
Fc1ccc(C#CC[SiH3])cc1 + nitric acid, O[N+](=O)[O-] -> O=[N+]([O-])c1cc(F)ccc1C#CC[SiH3] + water, O	nitration of the aromatic ring with nitric acid	-25.2	-23.5
Fc1ccc(C#CC[SiH3])cc1 + hydrogen, [H][H] -> Fc1ccc(C=CC[SiH3])cc1	hydrogenation of the C#C bond to C=C	-38.7	-29.5
CP(C)C(Cl)CS(C)(=O)=O + chlorine, ClCl -> CP(CCl)C(Cl)CS(C)(=O)=O + hydrogen chloride, Cl	chlorination of a saturated carbon	-25.7	-24.9
CP(C)C(Cl)CS(C)(=O)=O + water, O -> CP(C)C(O)CS(C)(=O)=O + hydrogen chloride, Cl	exchange of chlorine for hydroxyl	3.2	3.9
CP(C)C(Cl)CS(C)(=O)=O + methane, C -> CC(Cl)P(C)C + dimethyl sulfone, CS(C)(=O)=O	exchange of groups with methane	1.6	-0.6
CP(C)C(Cl)CS(C)(=O)=O -> CP(C)C=CS(C)(=O)=O + hydrogen chloride, Cl	loss of hydrogen chloride	14.8	3.7
CP(C)C(Cl)CS(C)(=O)=O + chlorine, ClCl -> CP(C)C(Cl)(Cl)CS(C)(=O)=O + hydrogen chloride, Cl	chlorination of a saturated carbon	-24.0	-22.6
CP(C)C(Cl)CS(C)(=O)=O + methane, C -> CCS(C)(=O)=O + CP(C)CCl	exchange of groups with methane	2.8	0.0